**Enthalpies of isomers, calculated (isolated molecules, 298.15 K)**

C6H7NO3 (±0.009 eV)

| isomer | ΔH relative to the lowest isomer listed (eV) |
| --- | --- |
| O=[N+]([O-])/C=C/C=C\C=C/O | 0.081 |
| O=[N+]([O-])/C=C/C=C\C=C\O | 0.053 |
| O=[N+]([O-])/C=C/C=C/C=C\O | 0.021 |
| O=[N+]([O-])/C=C/C=C/C=C/O | 0.000 |

C4H7NO2S2 (±0.008 eV)

| isomer | ΔH relative to the lowest isomer listed (eV) |
| --- | --- |
| C[S@](=O)[C@@](O)(C#N)CS | 0.067 |
| C[S@](=O)[C@](O)(C#N)CS | 0.000 |

C13H16F3NO2 (±0.013 eV)

| isomer | ΔH relative to the lowest isomer listed (eV) |
| --- | --- |
| FC(F)(F)O[C@]12CC[C@@H]1CC[C@@H]2COc1ccc[nH]1 | 0.920 |
| FC(F)(F)O[C@]12CC[C@@H]1CC[C@H]2COc1ccc[nH]1 | 0.881 |
| FC(F)(F)O[C@]12CC[C@H]1CC[C@@H]2COc1ccc[nH]1 | 0.021 |
| FC(F)(F)O[C@]12CC[C@H]1CC[C@H]2COc1ccc[nH]1 | 0.000 |

C11H8F3N5O3 (±0.04 eV)

| isomer | ΔH relative to the lowest isomer listed (eV) |
| --- | --- |
| CN(c1cc(OC(F)(F)F)cc([N+](=O)[O-])c1)c1cnncn1 | 4.760 |
| CC(=O)/C(=N/c1ccc(N)nc1)c1onnc1OC(F)(F)F | 3.173 |
| C/C=C(\OC(=O)c1ccn[nH]1)c1cnnc(OC(F)(F)F)n1 | 2.543 |
| O=C(O)n1nnc(/N=C/c2ccc(C(F)F)nc2)c1[C@H](O)F | 1.846 |
| O=C(Nc1cccnc1)Nc1cnc(O)c(OC(F)(F)F)n1 | 0.000 |

C9H12N4O2S (±0.011 eV)

| isomer | ΔH relative to the lowest isomer listed (eV) |
| --- | --- |
| O=C(Nc1ncn[nH]1)[C@H]1C[C@@H]2OCSC[C@H]21 | 0.295 |
| O=C(Nc1ncn[nH]1)[C@H]1C[C@H]2OCSC[C@@H]21 | 0.269 |
| O=C(Nc1ncn[nH]1)[C@H]1C[C@H]2OCSC[C@H]21 | 0.093 |
| O=C(Nc1ncn[nH]1)[C@H]1C[C@@H]2OCSC[C@@H]21 | 0.000 |

C7H11BrO (±0.008 eV)

| isomer | ΔH relative to the lowest isomer listed (eV) |
| --- | --- |
| CO[C@H]1CCC=C[C@H]1Br | 0.010 |
| CO[C@H]1CCC=C[C@@H]1Br | 0.000 |

C19H25N3 (±0.04 eV)

| isomer | ΔH relative to the lowest isomer listed (eV) |
| --- | --- |
| CC(C)(C)c1nnc2ccccc2c1/N=C\C1CCCCC1 | 0.479 |
| Nc1ccc2ccc(CCC[C@H]3CNC[C@@H]4CC[C@H]34)nc2c1 | 0.000 |

C7H13NS2 (±0.009 eV)

| isomer | ΔH relative to the lowest isomer listed (eV) |
| --- | --- |
| C1CS[C@H]2CNCS[C@H]2C1 | 0.104 |
| C1CS[C@H]2CNCS[C@@H]2C1 | 0.000 |